Distorted molecules, computed positions (Å) and forces (eV/Å, ±0.009). Atoms in the order of the SMILES, hydrogens last

# Fc1ccc(/C=C/C=C\[SiH3])cc1

Energy above the relaxed shape: 1.784 eV

| atom | x (Å) | y (Å) | z (Å) | Fx (eV/Å) | Fy (eV/Å) | Fz (eV/Å) |
| --- | --- | --- | --- | --- | --- | --- |
| F1 | 3.203 | 0.555 | -4.120 | 0.944 | 0.343 | -0.942 |
| C2 | 2.605 | 0.548 | -2.960 | -1.344 | -0.286 | 1.739 |
| C3 | 3.099 | 1.202 | -1.831 | 3.575 | 0.819 | -4.768 |
| C4 | 2.478 | 1.159 | -0.685 | -4.372 | -1.481 | 3.166 |
| C5 | 1.223 | 0.515 | -0.447 | 0.515 | -2.021 | -6.161 |
| C6 | 0.496 | 0.479 | 0.745 | 3.549 | 2.409 | 2.212 |
| C7 | -0.630 | -0.069 | 1.089 | -1.113 | -0.417 | 0.818 |
| C8 | -1.161 | 0.000 | 2.410 | -3.728 | -0.684 | 2.087 |
| C9 | -2.478 | -0.487 | 2.797 | 5.147 | 2.274 | -0.766 |
| Si10 | -3.627 | -1.250 | 1.707 | -0.371 | -3.267 | -2.218 |
| C11 | 0.726 | -0.231 | -1.676 | 1.547 | 2.363 | 3.286 |
| C12 | 1.423 | -0.173 | -2.864 | 0.029 | 0.442 | 1.241 |
| H13 | 4.054 | 1.780 | -1.968 | -1.044 | -0.724 | 0.323 |
| H14 | 2.874 | 1.582 | 0.152 | 1.313 | 1.471 | 2.061 |
| H15 | 1.050 | 1.011 | 1.536 | -0.300 | -0.132 | -0.027 |
| H16 | -1.096 | -0.543 | 0.292 | -1.593 | -1.133 | -0.790 |
| H17 | -0.612 | 0.535 | 3.229 | -0.175 | -0.613 | -1.102 |
| H18 | -2.698 | -0.299 | 3.816 | -0.338 | 0.076 | 0.843 |
| H19 | -2.867 | -2.247 | 0.630 | -0.869 | 1.511 | 1.188 |
| H20 | -4.560 | -0.389 | 0.986 | -0.046 | 0.314 | -0.130 |
| H21 | -4.415 | -2.246 | 2.472 | -0.127 | 0.227 | 0.038 |
| H22 | -0.179 | -0.749 | -1.485 | -0.660 | -0.620 | -0.649 |
| H23 | 1.057 | -0.656 | -3.705 | -0.540 | -0.872 | -1.447 |

Bond to hydrogen, length, relaxed length, force on H away from its neighbour:
C3–H13 1.125 1.080 -1.298
C4–H14 1.018 1.082 2.817
C6–H15 1.103 1.086 -0.234
C7–H16 1.038 1.083 1.839
C8–H17 1.122 1.086 -1.183
C9–H18 1.059 1.085 0.895
Si10–H19 1.653 1.478 -2.085
Si10–H20 1.460 1.479 0.279
Si10–H21 1.483 1.474 -0.065
C11–H22 1.060 1.080 0.749
C12–H23 1.037 1.080 1.771

# FC(F)(F)c1ccc([C@@H]2C=CCOO2)cc1

Energy above the relaxed shape: 3.409 eV

| atom | x (Å) | y (Å) | z (Å) | Fx (eV/Å) | Fy (eV/Å) | Fz (eV/Å) |
| --- | --- | --- | --- | --- | --- | --- |
| F1 | 1.673 | 4.081 | 2.465 | -2.715 | -1.549 | -0.414 |
| C2 | 0.482 | 3.235 | 2.606 | 3.153 | 1.371 | 2.520 |
| F3 | 0.660 | 2.751 | 3.867 | -0.252 | -0.162 | -0.548 |
| F4 | -0.558 | 4.074 | 2.746 | 0.563 | -0.841 | -1.311 |
| C5 | 0.501 | 2.066 | 1.630 | 3.596 | 6.747 | -1.934 |
| C6 | -0.239 | 1.027 | 1.921 | -2.173 | -3.683 | 1.413 |
| C7 | -0.325 | 0.025 | 1.069 | 1.227 | -1.850 | -7.007 |
| C8 | 0.351 | 0.221 | -0.298 | -3.469 | -5.061 | 0.437 |
| C9 | 0.207 | -0.917 | -1.432 | -0.480 | 0.061 | 1.095 |
| C10 | -1.312 | -1.236 | -1.897 | 3.619 | 2.479 | 2.411 |
| C11 | -1.671 | -2.475 | -1.747 | 0.083 | -3.217 | -0.275 |
| C12 | -0.589 | -3.667 | -1.536 | -0.724 | 3.336 | -5.137 |
| O13 | 0.743 | -3.137 | -1.845 | -1.425 | -0.438 | 1.609 |
| O14 | 0.905 | -2.031 | -0.813 | -1.218 | -0.311 | -1.353 |
| C15 | 1.036 | 1.268 | -0.666 | 2.509 | 4.711 | 4.427 |
| C16 | 1.273 | 2.278 | 0.441 | -3.088 | -2.031 | -0.799 |
| H17 | -0.745 | 0.738 | 2.789 | -0.546 | 1.058 | 1.819 |
| H18 | -0.937 | -0.885 | 1.054 | 0.316 | 0.498 | 0.846 |
| H19 | 0.797 | -0.657 | -2.305 | 0.067 | 0.438 | -0.093 |
| H20 | -1.817 | -0.264 | -1.900 | -0.638 | -0.885 | -0.537 |
| H21 | -2.695 | -2.828 | -1.833 | 0.005 | 0.116 | -0.056 |
| H22 | -0.833 | -4.478 | -2.284 | 0.632 | 0.964 | 0.647 |
| H23 | -0.768 | -3.999 | -0.610 | 0.308 | -1.419 | 3.688 |
| H24 | 1.659 | 1.397 | -1.489 | 0.368 | -0.118 | -1.696 |
| H25 | 1.712 | 3.243 | 0.233 | 0.283 | -0.216 | 0.247 |

Bond to hydrogen, length, relaxed length, force on H away from its neighbour:
C6–H17 1.045 1.081 1.482
C7–H18 1.097 1.081 -0.601
C9–H19 1.085 1.093 0.216
C10–H20 1.095 1.082 -0.490
C11–H21 1.087 1.082 -0.038
C12–H22 1.130 1.091 -1.257
C12–H23 1.000 1.094 3.832
C15–H24 1.040 1.081 1.548
C16–H25 1.080 1.079 -0.125

# O=C(/C=C\c1cccs1)OCC1CC1

Energy above the relaxed shape: 0.324 eV

| atom | x (Å) | y (Å) | z (Å) | Fx (eV/Å) | Fy (eV/Å) | Fz (eV/Å) |
| --- | --- | --- | --- | --- | --- | --- |
| O1 | -0.106 | -0.736 | 0.282 | -0.779 | 0.019 | 0.847 |
| C2 | 0.911 | -0.460 | -0.312 | -0.836 | 1.476 | 3.742 |
| C3 | 2.004 | 0.411 | 0.142 | 0.078 | 0.321 | 0.511 |
| C4 | 2.092 | 1.135 | 1.278 | 0.073 | -0.014 | -0.096 |
| C5 | 1.215 | 1.316 | 2.417 | -0.037 | -0.014 | 0.008 |
| C6 | 0.001 | 0.778 | 2.788 | 0.009 | 0.000 | 0.008 |
| C7 | -0.465 | 1.281 | 4.025 | 0.003 | 0.017 | 0.018 |
| C8 | 0.388 | 2.194 | 4.586 | -0.004 | 0.016 | 0.022 |
| S9 | 1.762 | 2.442 | 3.613 | 0.002 | -0.003 | 0.002 |
| O10 | 1.186 | -0.902 | -1.437 | 1.016 | -2.564 | -6.073 |
| C11 | 0.216 | -1.775 | -2.160 | -0.068 | 0.462 | 0.819 |
| C12 | -0.688 | -0.971 | -3.037 | 0.213 | 0.121 | 0.095 |
| C13 | -1.890 | -0.297 | -2.439 | -0.017 | -0.045 | -0.002 |
| C14 | -2.066 | -1.510 | -3.309 | -0.020 | -0.004 | 0.032 |
| H15 | 2.830 | 0.478 | -0.550 | 0.019 | 0.011 | 0.006 |
| H16 | 3.009 | 1.710 | 1.358 | -0.003 | 0.009 | 0.016 |
| H17 | -0.514 | 0.052 | 2.184 | 0.013 | -0.005 | -0.029 |
| H18 | -1.395 | 0.981 | 4.483 | 0.003 | -0.001 | -0.002 |
| H19 | 0.274 | 2.728 | 5.514 | -0.004 | -0.008 | -0.003 |
| H20 | 0.789 | -2.495 | -2.738 | 0.335 | 0.242 | 0.169 |
| H21 | -0.353 | -2.291 | -1.390 | -0.032 | -0.038 | -0.062 |
| H22 | -0.196 | -0.461 | -3.853 | -0.006 | 0.004 | -0.022 |
| H23 | -2.179 | 0.659 | -2.844 | 0.005 | 0.005 | -0.010 |
| H24 | -2.035 | -0.416 | -1.377 | 0.016 | 0.005 | 0.006 |
| H25 | -2.342 | -2.435 | -2.826 | -0.006 | -0.001 | 0.001 |
| H26 | -2.471 | -1.374 | -4.300 | 0.027 | -0.013 | 0.002 |

Bond to hydrogen, length, relaxed length, force on H away from its neighbour:
C3–H15 1.080 1.080 0.011
C4–H16 1.085 1.085 0.003
C6–H17 1.076 1.076 0.013
C7–H18 1.079 1.079 -0.003
C8–H19 1.077 1.077 -0.006
C11–H20 1.087 1.087 -0.074
C11–H21 1.088 1.088 -0.009
C12–H22 1.081 1.081 0.016
C13–H23 1.078 1.078 0.007
C13–H24 1.078 1.078 0.003
C14–H25 1.079 1.079 0.003
C14–H26 1.079 1.079 -0.014